Bond lengths and angles (calculated, gas phase, atoms numbered as in the SMILES, hydrogens last):

O=C(O[C@H]1CC[C@@H]2C[C@H]2NC1)C1CCCCC1

bond: length (Å)
O1=C2: 1.206
C2-O3: 1.345
O3-C4: 1.449
C4-C5: 1.540
C5-C6: 1.539
C6-C7: 1.501
C7-C8: 1.509
C8-C9: 1.505
C9-N10: 1.432
N10-C11: 1.474
C2-C12: 1.516
C12-C13: 1.528
C13-C14: 1.527
C14-C15: 1.525
C15-C16: 1.525
C16-C17: 1.525
C11-C4: 1.545
C17-C12: 1.534
C9-C7: 1.486

angle: value (degrees)
O1-C2-O3: 123.4
O1-C2-C12: 125.6
O3-C2-C12: 111.0
C2-O3-C4: 116.7
O3-C4-C5: 106.4
O3-C4-C11: 103.2
C5-C4-C11: 117.4
C4-C5-C6: 116.4
C5-C6-C7: 105.7
C6-C7-C8: 133.1
C6-C7-C9: 113.7
C8-C7-C9: 60.4
C7-C8-C9: 59.1
C8-C9-N10: 128.6

CSC1CCN(F)CC1

bond: length (Å)
C1-S2: 1.800
S2-C3: 1.809
C3-C4: 1.524
C4-C5: 1.524
C5-N6: 1.456
N6-F7: 1.437
N6-C8: 1.456
C8-C9: 1.523
C9-C3: 1.525

angle: value (degrees)
C1-S2-C3: 100.0
S2-C3-C4: 113.3
S2-C3-C9: 108.3
C4-C3-C9: 109.6
C3-C4-C5: 110.4
C4-C5-N6: 107.8
C5-N6-F7: 104.2
C5-N6-C8: 110.6
F7-N6-C8: 104.1
N6-C8-C9: 108.0
C8-C9-C3: 110.3